# Calculated bond lengths and angles of C=C[C@@H](CN)O/C=C/c1ccc(OC)cc1 (gas phase, atoms numbered as in the SMILES, hydrogens last)

| bond | length (Å) |
| --- | --- |
| C1=C2 | 1.330 |
| C2-C3 | 1.500 |
| C3-C4 | 1.532 |
| C4-N5 | 1.451 |
| C3-O6 | 1.422 |
| O6-C7 | 1.358 |
| C7=C8 | 1.338 |
| C8-C9 | 1.468 |
| C9:C10 | 1.394 |
| C10:C11 | 1.393 |
| C11:C12 | 1.392 |
| C12-O13 | 1.361 |
| O13-C14 | 1.413 |
| C12:C15 | 1.395 |
| C15:C16 | 1.383 |
| C16:C9 | 1.401 |

| angle | value (degrees) |
| --- | --- |
| C1-C2-C3 | 125.0 |
| C2-C3-C4 | 111.1 |
| C2-C3-O6 | 112.9 |
| C4-C3-O6 | 105.8 |
| C3-C4-N5 | 115.5 |
| C3-O6-C7 | 118.1 |
| O6-C7-C8 | 128.0 |
| C7-C8-C9 | 123.5 |
| C8-C9-C10 | 123.2 |
| C8-C9-C16 | 119.4 |
| C10-C9-C16 | 117.4 |
| C9-C10-C11 | 121.7 |
| C10-C11-C12 | 119.7 |
| C11-C12-O13 | 124.6 |